Computed bonds broken and formed (isolated molecules, 298.15 K, bond dissociation enthalpies in kJ/mol, from a machine-learned potential, ±1.9 kJ/mol):

N#CCO[N+](=O)[O-] + methane, C → ethyl nitrate, CCO[N+](=O)[O-] + hydrogen cyanide, C#N
Broken: C-C in N#CCO[N+](=O)[O-] 471.7, C-H in methane, C 438.0
Formed: C-C in ethyl nitrate, CCO[N+](=O)[O-] 381.6, C-H in hydrogen cyanide, C#N 528.3
ΔH = 909.7 - 909.9 = -0.2 kJ/mol

O=[N+]([O-])OCBr + ammonia, N → NBr + methyl nitrate, CO[N+](=O)[O-]
Broken: Br-C in O=[N+]([O-])OCBr 282.8, N-H in ammonia, N 448.6
Formed: Br-N in NBr 217.8, C-H in methyl nitrate, CO[N+](=O)[O-] 419.3
ΔH = 731.4 - 637.1 = 94.3 kJ/mol